## Tautomeric equilibria, computed (isolated molecules, 298.15 K, from a machine-learned potential, ±0.3 kcal/mol)

tautomer A,tautomer B,ΔH (A to B) (kcal/mol),ΔG (A to B) (kcal/mol)
CNC(=O)CS,CNC(O)=CS,18.6,19.8
CNC(=O)CS,CNC(O)C=S,29.9,31.1
CNC(=O)CS,CN=C(O)CS,14.3,14.7